## Proton affinities (computed, isolated molecules, 298.15 K, ±0.02 eV)

### CC(=O)c1cccc(C=O)n1

ion formed: atom, proton affinity (eV)
CC(=O)c1cccc(C=O)[nH+]1: N, 9.386
CC(=[OH+])c1cccc(C=O)n1: O, 8.796
CC(=O)c1cccc(C=[OH+])n1: O, 8.529

### CC(=O)c1cccc(CN)n1

CC(=O)c1cccc(CN)[nH+]1: N, 10.079
CC(=O)c1cccc(C[NH3+])n1: N, 9.759
CC(=[OH+])c1cccc(CN)n1: O, 9.237

### CC(=O)c1cccc(CO)n1

CC(=O)c1cccc(CO)[nH+]1: N, 9.836
CC(=[OH+])c1cccc(CO)n1: O, 9.067

### CC(=O)c1cccc(F)n1

CC(=O)c1cccc(F)[nH+]1: N, 9.196
CC(=[OH+])c1cccc(F)n1: O, 8.854

### CC(=O)c1cccc(N)n1

CC(=O)c1cccc(N)[nH+]1: N, 9.896
CC(=[OH+])c1cccc(N)n1: O, 9.333
CC(=O)c1cccc([NH3+])n1: N, 8.843

### CC(=O)c1cccc(S(C)(=O)=O)n1

CC(=O)c1cccc(S(C)(=O)=O)[nH+]1: N, 9.279
CC(=[OH+])c1cccc(S(C)(=O)=O)n1: O, 8.713
CC(=O)c1cccc(S(C)(=O)=[OH+])n1: O, 8.538

### CC(=O)c1cccc(S)n1

CC(=O)c1cccc(S)[nH+]1: N, 9.573
CC(=[OH+])c1cccc(S)n1: O, 9.038
CC(=O)c1cccc([SH2+])n1: S, 7.935

### CC(=O)c1cccc([N+](=O)[O-])n1

CC(=O)c1cccc([N+](=O)[O-])[nH+]1: N, 9.011
CC(=[OH+])c1cccc([N+](=O)[O-])n1: O, 8.601

### CC(C)(C)c1cccc(-c2ccccc2)n1

CC(C)(C)c1cccc(-c2ccccc2)[nH+]1: N, 10.159

### CC(C)(C)c1cccc(Br)n1

CC(C)(C)c1cccc(Br)[nH+]1: N, 9.684

### CC(C)(C)c1cccc(C(C)(C)C)n1

CC(C)(C)c1cccc(C(C)(C)C)[nH+]1: N, 10.186

### CC(C)(C)c1cccc(C(N)=O)n1

CC(C)(C)c1cccc(C(N)=O)[nH+]1: N, 9.863
CC(C)(C)c1cccc(C(N)=[OH+])n1: O, 9.446